# Isomers of C4H5NO5 (calculated, gas phase, 298.15 K, ±1.9 kJ/mol)

| isomer | relative enthalpy (kJ/mol) |
| --- | --- |
| O=C[C@@H](C[N+](=O)[O-])C(=O)O | 377.9 |
| NC(=O)OC(=O)CC(=O)O | 0.0 |